Calculated positions (bohr), a relaxed molecule. Atoms in the order of the SMILES, hydrogens last

atom x y z
C1 4.846 4.844 -0.785
C2 2.922 3.851 -1.496
C3 0.598 2.584 -2.303
C4 1.171 0.065 -3.623
C5 1.907 -1.689 -1.449
C6 0.299 -0.772 0.820
S7 -1.946 -3.152 1.595
C8 -3.673 -1.833 4.131
O9 -3.639 -3.443 -0.509
O10 -0.599 -5.308 2.537
C11 -0.966 1.713 -0.012
H12 6.536 5.738 -0.178
H13 -0.481 3.861 -3.502
H14 2.640 0.228 -5.050
H15 -0.557 -0.614 -4.516
H16 1.587 -3.673 -1.882
H17 3.895 -1.460 -0.980
H18 1.453 -0.541 2.509
H19 -2.397 -1.450 5.691
H20 -5.049 -3.264 4.666
H21 -4.630 -0.129 3.500
H22 -1.027 3.112 1.491
H23 -2.886 1.331 -0.656

Bonds of each atom but hydrogen, with their lengths:
C1: C2 2.279, H12 2.006
C2: C1 2.279, C3 2.767
C3: C2 2.767, C4 2.901, C11 2.907, H13 2.057
C4: C3 2.901, C5 2.889, H14 2.054, H15 2.060
C5: C4 2.889, C6 2.928, H16 2.056, H17 2.055
C6: C5 2.928, S7 3.362, C11 2.910, H18 2.059
S7: C6 3.362, C8 3.340, O9 2.716, O10 2.711
C8: S7 3.340, H19 2.051, H20 2.056, H21 2.054
O9: S7 2.716
O10: S7 2.711
C11: C3 2.907, C6 2.910, H22 2.054, H23 2.061

Double bonds: S7=O9, S7=O10
Triple bond: C1#C2

SMILES: C#C[C@H]1CC[C@H](S(C)(=O)=O)C1